**Calculated reaction energies (gas phase, 298.15 K, ±3 kJ/mol)**

reaction,type,heat of reaction (kJ/mol)
C#CCC(=C=O)CC(N)=O + C ⇌ C#CCC + NC(=O)CC=C=O,exchange of groups with methane,12
C#CCC(=C=O)CC(N)=O + O ⇌ C#CCC(=C=O)CC(=O)O + N,hydrolysis of the C(=O)-N bond,4
CSc1cccc(C(F)(F)F)n1 + ClCl ⇌ CSc1cc(Cl)cc(C(F)(F)F)n1 + Cl,chlorination of the aromatic ring,-119
CSc1cccc(C(F)(F)F)n1 + O[N+](=O)[O-] ⇌ CSc1cc([N+](=O)[O-])cc(C(F)(F)F)n1 + O,nitration of the aromatic ring with nitric acid,-110
CC(=O)Nc1nnoc1[Si](C)(CSCBr)CC(C)(C)C + ClCl ⇌ CC(C)(C)C[Si](C)(CSCBr)c1onnc1NC(=O)CCl + Cl,chlorination of a saturated carbon,-116
CC(=O)Nc1nnoc1[Si](C)(CSCBr)CC(C)(C)C + ClCl ⇌ CC(=O)Nc1nnoc1[Si](C)(CSCBr)CC(C)(C)CCl + Cl,chlorination of a saturated carbon,-112
CCCC(F)COC + ClCl ⇌ CCCC(F)COCCl + Cl,chlorination of a saturated carbon,-134
CCCC(F)COC + C ⇌ CCCC + COCCF,exchange of groups with methane,32